**Calculated geometry of CC(=O)O[C@@H]1CC[C@@H](C=O)CC1, C9H14O3 (isolated molecules, Å, at the energy minimum)**

Rotational constants (GHz): 2.841, 0.407, 0.383

26
C9H14O3
C -1.0481 -0.3487 -2.7275
C 1.7629 -0.0352 0.7219
C -2.0586 -1.0921 -3.5501
H -0.1227 1.1334 -0.9448
O 1.7358 1.7866 3.6848
H 0.0552 2.0131 1.5204
O -1.3111 -0.4840 -1.4143
C 1.9506 0.7740 3.0646
H 0.5366 -1.6672 0.0256
C -1.1471 0.3731 0.7924
H 2.6461 -0.6574 0.8763
O -0.1227 0.2861 -3.1651
H 2.1139 0.9327 0.3518
C 0.8456 -0.6751 -0.3154
C 1.0185 0.1779 2.0443
H -1.8468 -0.9456 -4.6027
C -0.2382 1.0100 1.8391
H -2.0259 0.9935 0.6169
H 0.7443 -0.8143 2.4290
H -1.5005 -0.5998 1.1437
H -0.7678 1.1312 2.7832
H 2.8935 0.2145 3.2187
H -2.0175 -2.1511 -3.3037
H -3.0590 -0.7373 -3.3125
H 1.3630 -0.7898 -1.2669
C -0.3999 0.1716 -0.5097